Calculated proton affinities (isolated molecules, 298.15 K, ±0.5 kcal/mol)

**CSCOS(=O)(=O)O**

| ion formed | atom | proton affinity (kcal/mol) |
| --- | --- | --- |
| C[SH+]COS(=O)(=O)O | S | 190.1 |
| CSCOS(=O)(O)=[OH+] | O | 183.5 |
| CSCOS(=O)(=O)[OH2+] | O | 171.0 |
| CSC[OH+]S(=O)(=O)O | O | 167.1 |

**Nc1ccc(O)nc1**

| ion formed | atom | proton affinity (kcal/mol) |
| --- | --- | --- |
| Nc1ccc(O)[nH+]c1 | N | 223.3 |
| [NH3+]c1ccc(O)nc1 | N | 206.9 |
| Nc1ccc([OH2+])nc1 | O | 182.9 |

**N=CB(O)O**

| ion formed | atom | proton affinity (kcal/mol) |
| --- | --- | --- |
| [NH2+]=CB(O)O | N | 215.8 |
| N=CB(O)[OH2+] | O | 173.1 |

**FCC=NCC(F)(F)F**

| ion formed | atom | proton affinity (kcal/mol) |
| --- | --- | --- |
| FCC=[NH+]CC(F)(F)F | N | 208.9 |

**CSC(=O)CCl**

| ion formed | atom | proton affinity (kcal/mol) |
| --- | --- | --- |
| CSC(=[OH+])CCl | O | 197.6 |
| C[SH+]C(=O)CCl | S | 184.8 |

**c1nncc2c1CCN2**

| ion formed | atom | proton affinity (kcal/mol) |
| --- | --- | --- |
| c1[nH+]ncc2c1CCN2 | N | 236.5 |
| c1n[nH+]cc2c1CCN2 | N | 230.9 |
| c1nncc2c1CC[NH2+]2 | N | 203.3 |

**C=Cc1cncc(F)c1**

| ion formed | atom | proton affinity (kcal/mol) |
| --- | --- | --- |
| C=Cc1c[nH+]cc(F)c1 | N | 218.2 |

**NCN1CCN(N)CC1**

| ion formed | atom | proton affinity (kcal/mol) |
| --- | --- | --- |
| NC[NH+]1CCN(N)CC1 | N | 232.4 |
| NCN1CC[NH+](N)CC1 | N | 228.9 |
| NN1CCN(C[NH3+])CC1 | N | 220.5 |

**COC1CC1NO**

| ion formed | atom | proton affinity (kcal/mol) |
| --- | --- | --- |
| COC1CC1[NH2+]O | N | 215.2 |
| C[OH+]C1CC1NO | O | 198.2 |